Enthalpies of isomers of C4H8ClNO2Si, calculated (isolated molecules, 298.15 K, ±0.19 kcal/mol)

isomer: enthalpy above the lowest of these (kcal/mol)
O=C(CCCl)O/N=C\[SiH3]: 0.0
O=C(CCCl)O/N=C/[SiH3]: 0.2